# Calculated bonds broken and formed (isolated molecules, 298.15 K, bond dissociation enthalpies in kcal/mol, ±0.5 kcal/mol)

OCc1nc(Cl)cs1 + CCl -> CO + ClCc1nc(Cl)cs1
Broken: O-C in OCc1nc(Cl)cs1 79.8, C-Cl in CCl 83.6
Formed: O-C in CO 91.8, C-Cl in ClCc1nc(Cl)cs1 68.0
ΔH = 163.4 - 159.8 = 3.6 kcal/mol

FCCc1ccncc1 + N -> NCc1ccncc1 + CF
Broken: C-C in FCCc1ccncc1 80.4, N-H in N 107.2
Formed: C-N in NCc1ccncc1 74.1, C-H in CF 101.0
ΔH = 187.6 - 175.1 = 12.5 kcal/mol

N#CN1CCNC1 + N -> N#CN + C1CNCN1
Broken: C-N in N#CN1CCNC1 107.1, N-H in N 107.2
Formed: C-N in N#CN 116.9, N-H in C1CNCN1 91.6
ΔH = 214.3 - 208.5 = 5.8 kcal/mol

[N-]=[N+]=NC(=O)CCO + N -> NO + CCC(=O)N=[N+]=[N-]
Broken: O-C in [N-]=[N+]=NC(=O)CCO 95.9, N-H in N 107.2
Formed: O-N in NO 63.6, C-H in CCC(=O)N=[N+]=[N-] 101.9
ΔH = 203.1 - 165.5 = 37.6 kcal/mol